Calculated bond lengths and angles (isolated molecules, atoms numbered as in the SMILES, hydrogens last)

N#C/C=C/C=C/C=C\[N+](=O)[O-]

bond    length (Å)
N1#C2   1.159
C2-C3   1.426
C3=C4   1.346
C4-C5   1.442
C5=C6   1.350
C6-C7   1.444
C7=C8   1.341
C8-N9   1.448
N9=O10  1.225
N9-O11  1.225

angle       value (degrees)
N1-C2-C3    179.1
C2-C3-C4    122.1
C3-C4-C5    122.5
C4-C5-C6    122.8
C5-C6-C7    120.3
C6-C7-C8    130.3
C7-C8-N9    125.4
C8-N9-O10   119.8
C8-N9-O11   115.4
O10-N9-O11  124.8

N#C/C=C/C=C\C=C/[N+](=O)[O-]

bond    length (Å)
N1#C2   1.159
C2-C3   1.426
C3=C4   1.347
C4-C5   1.444
C5=C6   1.354
C6-C7   1.446
C7=C8   1.341
C8-N9   1.450
N9=O10  1.225
N9-O11  1.224

angle       value (degrees)
N1-C2-C3    179.4
C2-C3-C4    121.9
C3-C4-C5    121.8
C4-C5-C6    126.7
C5-C6-C7    123.6
C6-C7-C8    129.7
C7-C8-N9    126.0
C8-N9-O10   115.2
C8-N9-O11   120.0
O10-N9-O11  124.8

N#C/C=C/C=C/C=C\c1ccc(F)cc1

bond     length (Å)
N1#C2    1.159
C2-C3    1.425
C3=C4    1.347
C4-C5    1.440
C5=C6    1.350
C6-C7    1.445
C7=C8    1.349
C8-C9    1.469
C9:C10   1.399
C10:C11  1.388
C11:C12  1.383
C12-F13  1.342
C12:C14  1.383
C14:C15  1.390
C15:C9   1.399

angle        value (degrees)
N1-C2-C3     179.3
C2-C3-C4     121.9
C3-C4-C5     123.4
C4-C5-C6     122.5
C5-C6-C7     123.1
C6-C7-C8     126.3
C7-C8-C9     127.1
C8-C9-C10    119.1
C8-C9-C15    122.5
C10-C9-C15   118.4
C9-C10-C11   121.3
C10-C11-C12  118.4
C11-C12-F13  118.8
C11-C12-C14  122.2

N#C/C=C/C=C\C=C/c1ccc(F)cc1

bond     length (Å)
N1#C2    1.159
C2-C3    1.426
C3=C4    1.347
C4-C5    1.443
C5=C6    1.353
C6-C7    1.448
C7=C8    1.349
C8-C9    1.469
C9:C10   1.400
C10:C11  1.388
C11:C12  1.384
C12-F13  1.342
C12:C14  1.383
C14:C15  1.390
C15:C9   1.399

angle        value (degrees)
N1-C2-C3     179.2
C2-C3-C4     122.0
C3-C4-C5     122.4
C4-C5-C6     125.5
C5-C6-C7     125.7
C6-C7-C8     125.6
C7-C8-C9     127.3
C8-C9-C10    119.1
C8-C9-C15    122.5
C10-C9-C15   118.4
C9-C10-C11   121.3
C10-C11-C12  118.4
C11-C12-F13  118.8
C11-C12-C14  122.2

N#C/C=C/C=C/C=C\c1ccccc1

bond     length (Å)
N1#C2    1.159
C2-C3    1.425
C3=C4    1.347
C4-C5    1.440
C5=C6    1.350
C6-C7    1.444
C7=C8    1.349
C8-C9    1.469
C9:C10   1.399
C10:C11  1.388
C11:C12  1.391
C12:C13  1.390
C13:C14  1.390
C14:C9   1.399

angle        value (degrees)
N1-C2-C3     179.3
C2-C3-C4     121.9
C3-C4-C5     123.4
C4-C5-C6     122.5
C5-C6-C7     123.1
C6-C7-C8     126.3
C7-C8-C9     127.1
C8-C9-C10    119.2
C8-C9-C14    122.4
C10-C9-C14   118.5
C9-C10-C11   120.9
C10-C11-C12  120.1
C11-C12-C13  119.6
C12-C13-C14  120.3

N#C/C=C/C=C\C=C\c1ccccc1

bond     length (Å)
N1#C2    1.159
C2-C3    1.425
C3=C4    1.347
C4-C5    1.442
C5=C6    1.354
C6-C7    1.442
C7=C8    1.348
C8-C9    1.460
C9:C10   1.401
C10:C11  1.386
C11:C12  1.393
C12:C13  1.389
C13:C14  1.389
C14:C9   1.398

angle        value (degrees)
N1-C2-C3     179.3
C2-C3-C4     121.9
C3-C4-C5     122.6
C4-C5-C6     125.3
C5-C6-C7     126.6
C6-C7-C8     121.7
C7-C8-C9     126.9
C8-C9-C10    123.1
C8-C9-C14    118.6
C10-C9-C14   118.3
C9-C10-C11   120.7
C10-C11-C12  120.4
C11-C12-C13  119.6
C12-C13-C14  120.0